Reaction enthalpies from bond strengths (computed, gas phase, 298.15 K, bond dissociation enthalpies in kcal/mol, ±0.5 kcal/mol):

OCc1ccc(O)s1 + hydrogen chloride (Cl) → OCc1sc(O)cc1Cl + hydrogen ([H][H])
Broken: C-H in OCc1ccc(O)s1 115.1, Cl-H in hydrogen chloride (Cl) 103.0
Formed: C-Cl in OCc1sc(O)cc1Cl 98.0, H-H in hydrogen ([H][H]) 104.1
ΔH = 218.1 - 202.1 = 16.0 kcal/mol

CC(N)C(=O)OCN + chlorine (ClCl) → chloromethane (CCl) + NCOC(=O)C(N)Cl
Broken: C-C in CC(N)C(=O)OCN 70.0, Cl-Cl in chlorine (ClCl) 57.8
Formed: C-Cl in chloromethane (CCl) 83.6, C-Cl in NCOC(=O)C(N)Cl 65.5
ΔH = 127.8 - 149.1 = -21.3 kcal/mol